Reaction thermochemistry (computed, isolated molecules, 298.15 K, ±0.4 to 0.9 kcal/mol)

reaction	type	ΔH (kcal/mol)
CS(=O)(=O)c1cc(NCN)ccc1Cl + hydrogen chloride, Cl -> CS(=O)(=O)c1cccc(NCN)c1 + chlorine, ClCl	reverse of the chlorination of the aromatic ring	25.3
CS(=O)(=O)c1cccc(NCN)c1Cl + hydrogen chloride, Cl -> CS(=O)(=O)c1cccc(NCN)c1 + chlorine, ClCl	reverse of the chlorination of the aromatic ring	26.1
CS(=O)(=O)c1cccc(NC(N)Cl)c1 + hydrogen chloride, Cl -> CS(=O)(=O)c1cccc(NCN)c1 + chlorine, ClCl	reverse of the chlorination of a saturated carbon	33.9
CS(=O)(=O)c1ccc([N+](=O)[O-])c(NCN)c1 + water, O -> CS(=O)(=O)c1cccc(NCN)c1 + nitric acid, O[N+](=O)[O-]	reverse of the nitration of the aromatic ring with nitric acid	29.8
C=CC=NC + hydrogen chloride, Cl -> CN=CCCCl	reverse of the loss of hydrogen chloride	-10.8
CN=CCCO + hydrogen chloride, Cl -> CN=CCCCl + water, O	reverse of the exchange of chlorine for hydroxyl	-2.2
CC=NC + chloroethane, CCCl -> CN=CCCCl + methane, C	reverse of the exchange of groups with methane	-1.1
CNCCCCl -> CN=CCCCl + hydrogen, [H][H]	reverse of the hydrogenation of the C=N bond	21.0
C=CCc1ccc(C(C)C)[nH]1 -> C=CCc1ccc(C2CC2)[nH]1 + hydrogen, [H][H]	reverse of the opening of the three-membered ring with hydrogen	37.0
ethylene, C=C + CCc1ccc(C2CC2)[nH]1 -> C=CCc1ccc(C2CC2)[nH]1 + methane, C	reverse of the exchange of groups with methane	-6.0
C=CCc1ccc(C2CC2Cl)[nH]1 + hydrogen chloride, Cl -> C=CCc1ccc(C2CC2)[nH]1 + chlorine, ClCl	reverse of the chlorination of a saturated carbon	28.7
C=CCc1cc(Cl)c(C2CC2)[nH]1 + hydrogen chloride, Cl -> C=CCc1ccc(C2CC2)[nH]1 + chlorine, ClCl	reverse of the chlorination of the aromatic ring	28.3